Calculated enthalpies of isomers (isolated molecules, 298.15 K)

C14H20NO2P (±3 kJ/mol)

isomer	relative enthalpy (kJ/mol)
CP(C)[C@]1(OC(=O)c2ccccc2)CCCNC1	0
CP(C)[C@@H]1CC[C@@H](c2ccc([N+](=O)[O-])cc2)CC1	228

C4H5N3OS (±0.8 kJ/mol)

isomer	relative enthalpy (kJ/mol)
OC/C=C/c1nnns1	0
OC/C=C\c1nnns1	2

C11H12O3 (±1 kJ/mol)

isomer	relative enthalpy (kJ/mol)
Cc1ccc(C(=O)/C=C/C(O)O)cc1	0
Cc1ccc(C(=O)/C=C\C(O)O)cc1	1

C4H8BFO3 (±0.8 kJ/mol)

isomer	relative enthalpy (kJ/mol)
OB(O)[C@H](F)C[C@H]1CO1	0
OB(O)[C@H](F)C[C@@H]1CO1	2

C12H20FN5OS (±1.3 kJ/mol)

isomer	relative enthalpy (kJ/mol)
CSc1cc(C(=O)N[C@H]2CCCC[C@H]2F)n(C(N)N)n1	0
CSc1cc(C(=O)N[C@H]2CCCC[C@@H]2F)n(C(N)N)n1	2

C13H25N (±1 kJ/mol)

isomer	relative enthalpy (kJ/mol)
C[C@]12CCCC[C@@H]1CCC[C@@H](N)CC2	0
C[C@]12CCCC[C@H]1CCC[C@@H](N)CC2	8
C[C@]12CCCC[C@@H]1CCC[C@H](N)CC2	14
C[C@]12CCCC[C@H]1CCC[C@H](N)CC2	31